**Isomers, computed (gas phase, 298.15 K)**

**C16H28N2O3S2 (±0.3 kcal/mol)**

isomer,relative enthalpy (kcal/mol)
CCO[C@]1(/C=N/O)CC[C@@H](O[C@]23CCSC[C@@H]2CCCSC3)N1,0.0
CCO[C@]1(/C=N/O)CC[C@@H](O[C@@]23CCSC[C@@H]2CCCSC3)N1,1.1
CCO[C@]1(/C=N/O)CC[C@H](O[C@]23CCSC[C@@H]2CCCSC3)N1,3.6
CCO[C@]1(/C=N/O)CC[C@H](O[C@]23CCSC[C@H]2CCCSC3)N1,8.1

**C9H14F3NO (±0.2 kcal/mol)**

isomer,relative enthalpy (kcal/mol)
CC(=O)[C@H]1CC[C@H](N)C[C@@H]1C(F)(F)F,0.0
CC(=O)[C@H]1CC[C@@H](N)C[C@@H]1C(F)(F)F,0.6
CC(=O)[C@H]1CC[C@H](N)C[C@H]1C(F)(F)F,1.7
CC(=O)[C@H]1CC[C@@H](N)C[C@H]1C(F)(F)F,2.3

**C14H13N3O (±0.8 kcal/mol)**

isomer,relative enthalpy (kcal/mol)
O=C(Nc1ccc2c(n1)CCC2)c1ccccn1,0.0
O=C(Nc1cncnc1)c1ccc2c(c1)CCC2,11.1
NCc1cc2c(cc1CO)nnc1ccccc12,33.8
Cc1cccc(CNc2cccc3onnc23)c1,52.5

**C13H16O3 (±0.7 kcal/mol)**

isomer,relative enthalpy (kcal/mol)
CC(=O)CCOC(=O)CCc1ccccc1,0.0
COC(=O)[C@H]1CO[C@@H](Cc2ccccc2)C1,10.9

**C6H11NO2S2 (±0.5 kcal/mol)**

isomer,relative enthalpy (kcal/mol)
CSCC(=O)SCNC(C)=O,0.0
CSCSC(=O)CNC(C)=O,1.3

**C11H21BF3NO5 (±0.3 kcal/mol)**

isomer,relative enthalpy (kcal/mol)
CCON[C@]1(C)CCC[C@@H]([C@H](O)OC(F)(F)F)[C@@H]1B(O)O,0.0
CCON[C@]1(C)CCC[C@H]([C@H](O)OC(F)(F)F)[C@@H]1B(O)O,3.2
CCON[C@]1(C)CCC[C@@H]([C@H](O)OC(F)(F)F)[C@H]1B(O)O,3.4
CCON[C@]1(C)CCC[C@H]([C@@H](O)OC(F)(F)F)[C@@H]1B(O)O,4.3

**C11H10O4 (±0.2 kcal/mol)**

isomer,relative enthalpy (kcal/mol)
O=C(O)CC(=O)/C=C/Oc1ccccc1,0.0
O=C(O)CC(=O)/C=C\Oc1ccccc1,0.9

**C10H17N5OS (±0.7 kcal/mol)**

isomer,relative enthalpy (kcal/mol)
CC(=O)N[C@]1(CSc2nc[nH]n2)CCCCN1,0.0
CN[C@]1(N)Cc2c[nH]nc2[C@](S)(NC(C)=O)C1,3.7
CC(C)(C)c1nncn1C(=O)N[C@H]1CCSN1,10.7
CN(C)C1(C(=O)Nc2nnsn2)CCCCC1,19.1